Geometry, calculated (isolated molecules, Å, at the energy minimum):

30
C13H16O
H 2.5609 0.2941 1.7513
H 1.4788 0.3318 -1.0424
O -0.0698 -2.1145 2.9996
H -2.1493 0.6484 -0.0225
H -0.8480 2.3274 -4.4812
H 1.3212 -3.4412 3.9100
C 0.8885 -2.4445 1.9902
H -3.2086 2.4721 -3.7451
C -1.8555 1.0153 -0.9978
C 1.5014 0.0445 1.7119
C 0.2546 -1.1090 -0.0463
H 2.2321 -1.6579 0.5803
C -0.1778 1.4073 -2.6628
H 0.3192 -1.8358 -0.8560
H 1.8426 -1.6827 3.8245
H -0.7487 -1.1703 0.3837
C 0.5258 0.3247 -0.5032
C -1.1364 1.9625 -3.5054
H 0.6834 -3.3958 1.5076
C 1.2983 -1.3418 1.0540
C -2.8163 1.5691 -1.8343
C -2.4603 2.0443 -3.0933
C 0.7247 1.0440 0.8370
H 1.1202 0.0535 2.7312
H -0.2542 1.2416 1.2768
C 1.2533 -2.4875 3.4031
H 0.8528 1.3452 -2.9894
H -3.8442 1.6289 -1.5050
C -0.5206 0.9250 -1.4009
H 1.2317 2.0011 0.7245

Structure: c1ccc([C@H]2CC[C@@H]([C@H]3CO3)C2)cc1

32
C15H16O
C -3.4943 -1.8913 1.1774
C -1.7388 0.0224 0.8803
H 4.3450 -0.0663 -2.5927
C -3.3233 -3.3103 1.2967
C 3.4033 1.8574 -2.7326
H 4.1145 2.2476 -3.4467
H -2.6131 0.6701 0.8257
O -1.3181 -2.3572 1.0679
H -1.3357 1.1118 2.7552
H -1.0087 -0.6125 -1.1055
H -1.3856 -4.4184 1.2582
C 2.3508 2.6509 -2.2861
C -1.9908 -3.5321 1.2224
C 2.6150 0.0639 -1.3317
H -1.1325 1.1306 -0.8911
H 0.8999 -0.7125 0.3987
H 2.2427 3.6620 -2.6537
H 0.1912 2.1461 1.1523
C -2.2523 -1.3607 1.0420
C -0.8192 0.4548 2.0579
H 2.7198 -0.9473 -0.9595
H 1.2852 1.0865 2.0392
H -0.5070 -0.4311 2.6110
C 0.3995 1.1038 1.4052
C 1.5568 0.8476 -0.8746
C -0.8691 0.1970 -0.3910
H 0.6249 2.7804 -1.0301
H -4.0867 -4.0576 1.4185
C 3.5325 0.5605 -2.2525
C 0.5739 0.2931 0.1186
H -4.4170 -1.3385 1.1885
C 1.4370 2.1493 -1.3679

Structure: c1ccc([C@H]2CC[C@H](c3ccco3)C2)cc1

34
C16H17N
C -3.4126 3.1441 -1.9491
C 3.2717 -2.1596 3.2012
N 2.3333 -2.9660 3.6980
H -3.3517 0.0073 -0.6692
C 0.3507 -0.3827 -1.7987
H 2.2925 -1.3837 -1.5175
C -2.0411 3.3584 -2.0510
H 0.5485 1.5355 0.3431
H -1.6662 4.2954 -2.4388
H -0.2017 0.3613 1.4056
H 0.9201 -2.1740 -0.7535
H 2.4260 0.2600 0.1787
H -0.1283 -0.9448 -2.5994
C -3.8806 1.9357 -1.4494
C 3.0707 -1.3091 2.1183
H -4.1077 3.9123 -2.2567
H -0.0849 2.5532 -1.7389
H 0.8390 0.4866 -2.2458
H -0.1471 -2.1451 1.5767
C 0.8445 -2.1186 2.0102
H -1.2209 -0.7966 -0.4181
H 4.2349 -2.1917 3.6945
C 1.8291 -1.2754 1.4938
C 1.1399 -2.9304 3.0951
H 3.8777 -0.6776 1.7713
H -4.9436 1.7593 -1.3646
C -1.1489 2.3706 -1.6551
C -2.9812 0.9482 -1.0563
H 0.3830 -3.5874 3.5044
C 0.2848 0.4820 0.4386
C -1.6058 1.1493 -1.1531
C 1.5616 -0.3932 0.3072
C -0.6395 0.0785 -0.7252
C 1.3539 -1.2019 -0.9963

Structure: c1ccc([C@H]2CC[C@H](c3ccncc3)C2)cc1

38
C16H22
C -0.4107 -0.5180 -0.5813
C -1.9889 1.4141 -0.0930
C 2.2083 -3.0440 2.1934
H -3.3812 2.9176 1.6226
H 1.2466 0.8466 -0.4903
H 3.1887 -2.4866 4.0215
H 3.5456 0.2831 0.7752
C -1.4525 0.4727 -1.1485
H -0.4940 2.2501 -1.9444
H 0.4323 -0.3903 -3.1443
C 1.9279 -2.6814 0.8794
H -0.4558 -0.5907 0.5060
C -3.7388 2.1954 0.8902
H 1.8350 -3.9800 2.5846
C 0.9421 -0.0178 -1.0925
H -2.3018 -0.0781 -1.5614
C -0.7158 1.2337 -2.2799
H -4.8242 2.1496 0.9389
H -1.1573 1.9394 0.3883
C 2.4002 -1.4808 0.3518
C 3.4488 -1.0067 2.4852
H -0.5839 -1.5220 -0.9793
C 2.0604 -1.0541 -1.0500
H -3.5367 0.0361 0.5856
H -3.7057 2.0216 -1.2917
C -3.0869 2.4288 -0.4902
H 1.7556 -1.9241 -1.6377
C 2.9687 -2.2065 3.0010
H 2.9500 -0.6381 -1.5296
H 1.3779 1.0857 -2.9425
C -2.9545 0.8682 0.9848
H -2.7849 3.4404 -0.7534
C 3.1659 -0.6504 1.1724
H 4.0462 -0.3516 3.1039
C 0.5939 0.4750 -2.4942
H -2.5421 0.5826 1.9503
H -1.3142 1.3189 -3.1856
H 1.3358 -3.3383 0.2548

Structure: c1ccc(C[C@H]2CC[C@H](C3CCC3)C2)cc1

37
C17H19N
H -3.7126 -0.7208 1.1650
C -3.1850 0.3708 4.3300
C 4.0338 -0.5918 -3.8328
C 0.8314 -0.6870 -1.7965
C -2.2257 1.3429 4.0647
C 2.7127 -0.8438 -3.4768
C -3.7182 -0.3705 3.2820
N 4.9102 0.0311 -3.0443
C -0.5088 0.3215 0.0274
H -1.0593 2.3272 2.5580
H 4.4044 -0.9048 -4.8007
H 5.1763 0.9285 -1.2141
H 0.3070 -1.1545 -2.6316
C 0.0557 0.5933 -1.3765
C -1.8247 1.0455 0.2990
C -1.8027 1.5657 2.7597
H 0.6914 1.4780 -1.3945
H 0.2235 0.6509 0.7729
C 4.4585 0.4232 -1.8478
C 3.1604 0.2184 -1.4045
H -2.5700 0.6987 -0.4217
H -1.6857 2.1153 0.1251
H -4.4670 -1.1250 3.4782
C 0.7225 -1.6234 -0.5749
H 2.0553 -1.3532 -4.1687
H 1.5564 -1.4366 0.1053
H -0.7630 0.7743 -2.0754
C -3.2913 -0.1424 1.9774
H 2.8693 0.5676 -0.4219
H -0.6905 -1.5830 1.1094
H -3.5155 0.1955 5.3438
C 2.2464 -0.4347 -2.2324
H -1.4361 -1.5548 -0.4906
H -1.8105 1.9288 4.8727
C -0.5801 -1.2032 0.0949
H 0.7598 -2.6739 -0.8592
C -2.3281 0.8263 1.6991

Structure: c1ccc(C[C@H]2CC[C@H](c3ccncc3)C2)cc1

31
C13H16O2
C 0.9306 0.8181 -0.6387
H -3.4746 2.0911 -1.0654
C -0.0740 1.3628 -1.6768
H 1.7625 1.5071 -0.4944
H 1.3518 -0.1391 -0.9406
H -0.8900 -3.1181 1.2326
C -1.1264 1.4524 0.4658
O -0.2859 -0.7117 0.8434
C 2.3609 -3.6657 2.0649
H 0.6966 0.9520 1.5568
O -2.0897 3.5823 -1.6083
H -1.9183 1.1439 1.1457
H 0.1287 2.4160 -1.8749
C 2.8349 -2.3763 1.8778
H -3.3366 3.2050 -3.2886
C 0.1397 0.6424 0.6709
C -2.4246 2.8757 -2.8078
C 0.1578 -2.9274 1.4148
H 2.3840 -0.3591 1.3147
H -0.9081 2.5098 0.6329
H 3.8782 -2.1531 2.0524
C 1.9857 -1.3511 1.4605
C 1.0133 -3.9343 1.8288
H 0.6270 -4.9338 1.9704
H 3.0268 -4.4521 2.3881
C 0.6395 -1.6288 1.2327
H -1.5866 2.6752 -3.4630
C -1.4513 1.2457 -1.0152
H -0.0201 0.8262 -2.6221
C -2.4905 2.2119 -1.5081
H -1.8415 0.2332 -1.1491

Structure: c1ccc(O[C@H]2CC[C@H]([C@@H]3CO3)C2)cc1